Computed acidities of COC(=O)[SiH2]CNC(C)=O (isolated molecules, 298.15 K, machine-learned potential, ±0.02 eV):

{"ion_formed": "[CH2-]C(=O)NC[SiH2]C(=O)OC", "atom": "C", "deprotonation_enthalpy_ev": 16.225}